**Calculated conformers (gas phase, atoms numbered as in the SMILES, hydrogens last, ±0.1 kcal/mol)**

O=Cc1c(Cl)cccc1O[C@@H]1CC[C@@H]2SCCC[C@]23NCC[C@@H]13:

| conformer | shape | ΔE (kcal/mol) |
| --- | --- | --- |
| 1 | O1-C2-C3-C4 -162°; C8-C9-O10-C11 4°; C9-O10-C11-C12 -77° | 0.00 |
| 2 | O1-C2-C3-C4 -25°; C8-C9-O10-C11 0°; C9-O10-C11-C12 -75° | 0.22 |
| 3 | O1-C2-C3-C4 24°; C8-C9-O10-C11 10°; C9-O10-C11-C12 -164° | 0.35 |
| 4 | O1-C2-C3-C4 -160°; C8-C9-O10-C11 103°; C9-O10-C11-C12 -75° | 0.55 |
| 5 | O1-C2-C3-C4 -30°; C8-C9-O10-C11 45°; C9-O10-C11-C12 -172° | 1.10 |

O=Cc1c(Cl)cccc1O[C@@H]1CC[C@@H]2SCCC[C@]23NCC[C@H]13:

| conformer | shape | ΔE (kcal/mol) |
| --- | --- | --- |
| 1 | O1-C2-C3-C4 -24°; C8-C9-O10-C11 -21°; C9-O10-C11-C12 -67°; O10 on C11 axial; S15 on C14 equatorial; C18 on C19 equatorial; N20 on C19 axial; C22 on C23 equatorial; C13 on C14 equatorial; N20 on C19 axial; C23 on C19 equatorial | 0.00 |
| 2 | O1-C2-C3-C4 -134°; C8-C9-O10-C11 -3°; C9-O10-C11-C12 -76°; O10 on C11 axial; S15 on C14 equatorial; C18 on C19 equatorial; N20 on C19 axial; C22 on C23 equatorial; C13 on C14 equatorial; N20 on C19 axial; C23 on C19 equatorial | 1.44 |
| 3 | O1-C2-C3-C4 -150°; C8-C9-O10-C11 22°; C9-O10-C11-C12 -174° | 1.79 |
| 4 | O1-C2-C3-C4 176°; C8-C9-O10-C11 114°; C9-O10-C11-C12 -62°; O10 on C11 axial; S15 on C14 equatorial; C18 on C19 equatorial; N20 on C19 axial; C22 on C23 equatorial; C13 on C14 equatorial; N20 on C19 axial; C23 on C19 equatorial | 2.16 |
| 5 | O1-C2-C3-C4 162°; C8-C9-O10-C11 -10°; C9-O10-C11-C12 -76°; hydrogen bond N20-H···O1 2.23 Å | 2.24 |